Deprotonation enthalpies of N#Cc1nc(CO)cs1 (computed, gas phase, 298.15 K, from a machine-learned potential, ±0.5 kcal/mol)

{"ion_formed": "N#Cc1nc(C[O-])cs1", "atom": "O", "deprotonation_enthalpy_kcal_per_mol": 357.8}